**Enthalpies of isomers, calculated (gas phase, 298.15 K)**

C11H14O2 (±0.6 kcal/mol)

isomer: enthalpy above the lowest of these (kcal/mol)
CC/C(O)=C/c1ccc(OC)cc1: 0.0
CCO/C=C/c1ccc(OC)cc1: 12.5

C5H7N3OS2 (±0.2 kcal/mol)

S[C@H](O[C@@H]1CN1)c1cnns1: 0.0
S[C@H](O[C@H]1CN1)c1cnns1: 2.4

C7H8BrF3O2 (±0.2 kcal/mol)

O[C@H]1C[C@H]2[C@H](OC(F)(F)F)[C@H]2[C@H]1Br: 0.0
O[C@H]1C[C@H]2[C@H](OC(F)(F)F)[C@H]2[C@@H]1Br: 0.6